Bond dissociation enthalpies (computed, isolated molecules, 298.15 K, machine-learned potential, ±2 kJ/mol):

C#CCC(=O)NCC(C)C:

bond: radicals formed | bond dissociation enthalpy (kJ/mol)
C-H: [C]#CCC(=O)NCC(C)C + hydrogen atom ([H]) | 559
C-C: [C]#C + [CH2]C(=O)NCC(C)C | 512
N-H: C#CCC(=O)[N]CC(C)C + hydrogen atom ([H]) | 459
C-H: C#CCC(=O)NCC([CH2])C + hydrogen atom ([H]) | 427
C-N: C#CC[C]=O + CC(C)C[NH] | 419
C-N: C#CCC([NH])=O + [CH2]C(C)C | 417
C-H: C#CCC(=O)NC[C](C)C + hydrogen atom ([H]) | 409
C-H: C#CCC(=O)N[CH]C(C)C + hydrogen atom ([H]) | 393
C-C: C#CCC(=O)NC[CH]C + methyl radical ([CH3]) | 375
C-H: C#C[CH]C(=O)NCC(C)C + hydrogen atom ([H]) | 363
C-C: C#CCC(=O)N[CH2] + isopropyl radical (C[CH]C) | 345
C-C: C#C[CH2] + CC(C)CN[C]=O | 324

C#CCC(=O)NCC1CC1:

C-H: [C]#CCC(=O)NCC1CC1 + hydrogen atom ([H]) | 558
C-C: [C]#C + [CH2]C(=O)NCC1CC1 | 513
N-H: C#CCC(=O)[N]CC1CC1 + hydrogen atom ([H]) | 460
C-H: C#CCC(=O)NCC1[CH]C1 + hydrogen atom ([H]) | 456
C-H: C#CCC(=O)NC[C]1CC1 + hydrogen atom ([H]) | 447
C-N: C#CC[C]=O + [NH]CC1CC1 | 418
C-N: C#CCC([NH])=O + [CH2]C1CC1 | 404
C-C: C#CCC(=O)N[CH2] + [CH]1CC1 | 387
C-H: C#CCC(=O)N[CH]C1CC1 + hydrogen atom ([H]) | 386
C-H: C#C[CH]C(=O)NCC1CC1 + hydrogen atom ([H]) | 363
C-C: C#C[CH2] + O=[C]NCC1CC1 | 323

C#CCC(=O)NCC=C:

C-H: [C]#CCC(=O)NCC=C + hydrogen atom ([H]) | 559
C-C: [C]#C + [CH2]C(=O)NCC=C | 512
C-H: [CH]=CCNC(=O)CC#C + hydrogen atom ([H]) | 466
N-H: C#CCC(=O)[N]CC=C + hydrogen atom ([H]) | 460
C-H: C#CCC(=O)NC[C]=C + hydrogen atom ([H]) | 457
C-N: C#CC[C]=O + C=CC[NH] | 418
C-C: C#CCC(=O)N[CH2] + vinyl radical ([CH]=C) | 392
C-H: C#C[CH]C(=O)NCC=C + hydrogen atom ([H]) | 363
C-N: C#CCC([NH])=O + allyl radical ([CH2]C=C) | 350
C-H: C#CCC(=O)N[CH]C=C + hydrogen atom ([H]) | 332
C-C: C#C[CH2] + C=CCN[C]=O | 323

C#CCC(=O)NCCC:

C-H: [C]#CCC(=O)NCCC + hydrogen atom ([H]) | 559
C-C: [C]#C + [CH2]C(=O)NCCC | 512
N-H: C#CCC(=O)[N]CCC + hydrogen atom ([H]) | 458
C-H: C#CCC(=O)NCC[CH2] + hydrogen atom ([H]) | 425
C-N: C#CC[C]=O + CCC[NH] | 418
C-H: C#CCC(=O)NC[CH]C + hydrogen atom ([H]) | 417
C-N: C#CCC([NH])=O + [CH2]CC | 415
C-H: C#CCC(=O)N[CH]CC + hydrogen atom ([H]) | 391
C-C: C#CCC(=O)NC[CH2] + methyl radical ([CH3]) | 378
C-H: C#C[CH]C(=O)NCCC + hydrogen atom ([H]) | 364
C-C: C#CCC(=O)N[CH2] + ethyl radical ([CH2]C) | 347
C-C: C#C[CH2] + CCCN[C]=O | 323